Conformers of COC(=O)[C@H](C)CCNC(C)=O (computed, gas phase, atoms numbered as in the SMILES, hydrogens last, machine-learned potential, ±0.004 eV)

conformer: shape, energy above the lowest (eV)
1: C1-O2-C3-O4 -2°; O2-C3-C5-C6 -92°; C3-C5-C7-C8 -76°; C5-C7-C8-N9 56°; C7-C8-N9-C10 -116°, 0.000
2: C1-O2-C3-O4 7°; O2-C3-C5-C6 -78°; C3-C5-C7-C8 -61°; C5-C7-C8-N9 -60°; C7-C8-N9-C10 96°, 0.003
3: C1-O2-C3-O4 0°; O2-C3-C5-C6 -84°; C3-C5-C7-C8 -75°; C5-C7-C8-N9 62°; C7-C8-N9-C10 -159°; hydrogen bond N9-H···O4 2.22 Å, 0.012
4: C1-O2-C3-O4 -2°; O2-C3-C5-C6 -83°; C3-C5-C7-C8 -63°; C5-C7-C8-N9 -58°; C7-C8-N9-C10 -74°, 0.049
5: C1-O2-C3-O4 0°; O2-C3-C5-C6 -55°; C3-C5-C7-C8 71°; C5-C7-C8-N9 180°; C7-C8-N9-C10 -79°, 0.085